**Enthalpies of isomers (computed, isolated molecules, 298.15 K)**

**C8H7NO2 (±0.2 kcal/mol)**

isomer: relative enthalpy (kcal/mol)
- O=[N+]([O-])/C=C\c1ccccc1: 5.7
- O=[N+]([O-])/C=C/c1ccccc1: 0.0

**C8H8BN5O4 (±0.8 kcal/mol)**

- C=Cc1nn(B(O)O)cc1/N=N/c1cc(O)no1: 22.0
- OB(O)c1nc(O)nnc1O/C=C\n1ccnc1: 0.0

**C15H14FN3O3 (±0.3 kcal/mol)**

- O[C@H](c1nnc(OCn2cccc2)o1)[C@@H](F)c1ccccc1: 0.2
- O[C@H](c1nnc(OCn2cccc2)o1)[C@H](F)c1ccccc1: 0.0

**C9H10N2O2 (±0.2 kcal/mol)**

- CC(=O)O[C@H]1N[C@@H]1c1ccncc1: 0.9
- CC(=O)O[C@H]1N[C@H]1c1ccncc1: 0.0

**C6H7BF2N2O4 (±0.2 kcal/mol)**

- O/N=C/[C@H](OB(O)c1cnco1)C(F)F: 1.6
- O/N=C\[C@H](OB(O)c1cnco1)C(F)F: 0.0

**C12H17N3O (±0.7 kcal/mol)**

- COc1ccc([C@](N)(C#N)CN(C)C)cc1: 17.5
- NNC1(C(=O)Nc2ccccc2)CCCC1: 0.0

**C7H16NO2P (±0.5 kcal/mol)**

- COCCOC(=N)CP(C)C: 31.3
- COCCN(C=O)CP(C)C: 25.5
- CC(=O)NC[C@H](CO)P(C)C: 2.6
- CC(C)N[C@H](C(=O)O)P(C)C: 0.0

**C10H11FO2 (±0.6 kcal/mol)**

- F[C@H](C[C@H]1CO1)Oc1ccccc1: 47.9
- CO[C@H](C=O)Cc1ccc(F)cc1: 37.5
- O=CC[C@H](CO)c1ccc(F)cc1: 27.0
- O=CC[C@H](O)Cc1ccc(F)cc1: 22.8
- C[C@H](Cc1ccc(F)cc1)C(=O)O: 0.0